**Enthalpies of homolysis of CSSCCCl, computed (isolated molecules, 298.15 K, ±1.8 kJ/mol)**

bond: radicals formed; enthalpy of homolysis (kJ/mol)
- C-S: methyl radical, [CH3] + [S]SCCCl; 249.6
- S-S: C[S] + [S]CCCl; 272.0
- C-S: CS[S] + [CH2]CCl; 246.2
- C-C: [CH2]SSC + [CH2]Cl; 348.5
- C-Cl: [CH2]CSSC + chlorine atom, [Cl]; 350.4
- C-H: [CH2]SSCCCl + hydrogen atom, [H]; 399.8
- C-H: CSS[CH]CCl + hydrogen atom, [H]; 388.7
- C-H: CSSC[CH]Cl + hydrogen atom, [H]; 404.9